# Vibrations of CC(=O)OC/C=C/N, C5H9NO2, computed (gas phase, harmonic)

Vibrational wavenumbers, cm⁻¹: 52, 64, 88, 125, 204, 245, 326, 375, 388, 473, 560, 606, 615, 665, 809, 856, 953, 975, 989, 1047, 1068, 1071, 1165, 1248, 1272, 1310, 1340, 1380, 1402, 1422, 1481, 1488, 1498, 1656, 1733, 1789, 3065, 3087, 3141, 3142, 3161, 3179, 3186, 3574, 3683
Zero-point energy: 88.6 kcal/mol
Entropy at 298.15 K (vibrations below 60 cm^-1 counted as 60): 398.3 J/(mol K)
Rotational constants (GHz): 4.056, 1.088, 0.977